## Computed heats of reaction (gas phase, 298.15 K, ±3 to 5 kJ/mol)

reaction: type, heat of reaction (kJ/mol)
CS(=O)(=O)c1cc([N+](=O)[O-])c(-c2ccccc2)[nH]1 + O → CS(=O)(=O)c1ccc(-c2ccccc2)[nH]1 + O[N+](=O)[O-]: reverse of the nitration of the aromatic ring with nitric acid, 110
CNc1[nH]c(NC(NC)[Si](C)(C)C)cc1C=CCCO → CNc1[nH]c(NC(NC)[Si](C)(C)C)cc1C#CCCO + [H][H]: reverse of the hydrogenation of the C#C bond to C=C, 153
C=Cc1ccncc1C + CC → C=Cc1ccncc1CC + C: reverse of the exchange of groups with methane, -9
CSc1cc(C(N)=O)oc1C(C)(C)Cl + Cl → CSc1cc(C(N)=O)oc1C(C)C + ClCl: reverse of the chlorination of a saturated carbon, 121
CNC1(N)CCC(Cl)C1 + Cl → CNC1(N)CCCC1 + ClCl: reverse of the chlorination of a saturated carbon, 133
CC(=O)Nc1c(B(O)O)cc(N(C)C(=O)C2CCCC2O)cc1[N+](=O)[O-] + O → CC(=O)Nc1ccc(N(C)C(=O)C2CCCC2O)cc1B(O)O + O[N+](=O)[O-]: reverse of the nitration of the aromatic ring with nitric acid, 77
CSc1ccc(C(Cl)c2ccccc2)[nH]1 + Cl → CSc1ccc(Cc2ccccc2)[nH]1 + ClCl: reverse of the chlorination of a saturated carbon, 120
CS(=O)(=O)C(O)C(O)C1CC1 → CS(=O)(=O)C1OC1C1CC1 + O: reverse of the opening of the epoxide with water, 111